Reaction enthalpies from bond strengths (computed, gas phase, 298.15 K, bond dissociation enthalpies in kJ/mol, machine-learned potential, ±1.8 kJ/mol):

CC(CN)CBr + C -> CCBr + CCCN: ΔH 22.5 kJ/mol
  broken: C-C in CC(CN)CBr 376.8, C-H in C 438.0
  formed: C-C in CCBr 377.6, C-H in CCCN 414.7